## Acidities (calculated, isolated molecules, 298.15 K, from a machine-learned potential, ±0.03 eV)

### CC(=O)OCC(CC=O)Oc1ccccc1

| ion formed | atom | deprotonation enthalpy (eV) |
| --- | --- | --- |
| CC(=O)OCC([CH-]C=O)Oc1ccccc1 | C | 14.940 |
| [CH2-]C(=O)OCC(CC=O)Oc1ccccc1 | C | 15.611 |

### Cc1cccc(OCC(N)=O)c1

| ion formed | atom | deprotonation enthalpy (eV) |
| --- | --- | --- |
| Cc1cccc(OCC([NH-])=O)c1 | N | 15.413 |
| Cc1cccc(O[CH-]C(N)=O)c1 | C | 16.026 |